## Geometry and vibrations (computed, isolated molecules, Å, at the energy minimum)

### FC(F)(F)O[C@@H](Br)Oc1csc2ccccc12, C10H6BrF3O2S

Harmonic vibrations (cm^-1): 8, 16, 42, 67, 99, 136, 171, 189, 199, 218, 256, 364, 376, 423, 441, 444, 496, 506, 519, 542, 596, 610, 622, 653, 708, 740, 742, 766, 770, 780, 805, 869, 875, 913, 961, 995, 1034, 1037, 1070, 1097, 1152, 1170, 1179, 1204, 1221, 1256, 1284, 1295, 1331, 1355, 1399, 1414, 1470, 1504, 1573, 1618, 1645, 3167, 3186, 3196, 3205, 3213, 3274
Zero-point energy: 385.6 kJ/mol
Entropy at 298.15 K (vibrations below 60 cm^-1 counted as 60): 517.6 J/(mol K)
Rotational constants (GHz): 0.501, 0.206, 0.184

23
C10H6BrF3O2S
F 1.92 -1.80 -3.94
C 1.16 -2.24 -2.95
F 1.04 -3.56 -3.06
F -0.06 -1.72 -3.08
O 1.76 -1.88 -1.79
C 1.08 -2.28 -0.62
Br 2.46 -2.59 0.72
O 0.13 -1.38 -0.21
C 0.49 -0.08 0.08
C 1.64 0.57 -0.20
S 1.61 2.21 0.37
C 0.00 2.01 0.99
C -0.77 2.97 1.65
C -2.04 2.62 2.07
C -2.53 1.32 1.85
C -1.77 0.37 1.21
C -0.48 0.72 0.77
H 0.57 -3.22 -0.76
H 2.51 0.20 -0.71
H -0.39 3.97 1.82
H -2.65 3.34 2.58
H -3.52 1.07 2.20
H -2.14 -0.63 1.03

### C=CCc1ccc(B(O)O)cc1, C9H11BO2

Harmonic vibrations (cm^-1): 19, 33, 66, 85, 148, 178, 285, 296, 345, 403, 406, 436, 486, 498, 513, 579, 615, 646, 664, 711, 759, 822, 853, 868, 917, 936, 954, 973, 996, 997, 1020, 1030, 1042, 1116, 1130, 1135, 1210, 1232, 1236, 1302, 1318, 1327, 1357, 1390, 1408, 1446, 1457, 1484, 1555, 1609, 1660, 1692, 3033, 3079, 3141, 3142, 3153, 3170, 3180, 3196, 3236, 3862, 3897
Zero-point energy: 488.9 kJ/mol
Entropy at 298.15 K (vibrations below 60 cm^-1 counted as 60): 448.3 J/(mol K)
Rotational constants (GHz): 2.719, 0.409, 0.366

23
C9H11BO2
C -1.05 1.41 3.73
C -1.35 1.48 2.44
C -0.42 1.99 1.38
C -0.09 0.93 0.35
C -0.39 1.13 -1.00
C -0.08 0.15 -1.94
C 0.52 -1.05 -1.57
B 0.86 -2.13 -2.65
O 1.39 -3.36 -2.37
O 0.60 -1.84 -3.95
C 0.81 -1.24 -0.21
C 0.51 -0.27 0.74
H -0.08 1.74 4.10
H -1.76 1.03 4.46
H -2.32 1.14 2.10
H 0.51 2.33 1.86
H -0.86 2.85 0.88
H -0.85 2.05 -1.31
H -0.32 0.32 -2.98
H 1.53 -3.51 -1.44
H 0.83 -2.57 -4.53
H 1.29 -2.15 0.14
H 0.73 -0.43 1.78

### C#CCCC=C=CC(N)=O, C8H9NO

Harmonic vibrations (cm^-1): 32, 56, 101, 112, 154, 187, 249, 330, 354, 377, 414, 478, 517, 542, 594, 644, 646, 655, 668, 797, 836, 880, 897, 906, 958, 1013, 1073, 1122, 1139, 1211, 1248, 1284, 1366, 1373, 1389, 1434, 1481, 1488, 1635, 1756, 2012, 2172, 3041, 3053, 3086, 3099, 3149, 3184, 3458, 3570, 3709
Zero-point energy: 394.3 kJ/mol
Entropy at 298.15 K (vibrations below 60 cm^-1 counted as 60): 428.7 J/(mol K)
Rotational constants (GHz): 2.042, 0.863, 0.669

19
C8H9NO
C -2.18 1.25 -0.77
C -1.92 0.27 -0.11
C -1.64 -0.89 0.74
C -0.79 -0.53 1.95
C 0.64 -0.18 1.62
C 1.25 -0.47 0.50
C 1.87 -0.74 -0.62
C 1.97 0.20 -1.78
N 1.13 1.27 -1.75
O 2.77 0.00 -2.67
H -2.42 2.09 -1.36
H -1.13 -1.65 0.14
H -2.58 -1.31 1.07
H -1.24 0.31 2.48
H -0.79 -1.37 2.65
H 1.22 0.32 2.39
H 2.42 -1.66 -0.75
H 0.32 1.26 -1.16
H 1.11 1.83 -2.58

### CP(C)c1cnnc(NN)c1, C6H11N4P

Harmonic vibrations (cm^-1): 36, 85, 131, 144, 175, 199, 230, 234, 242, 256, 274, 318, 366, 450, 480, 528, 621, 675, 689, 732, 738, 759, 829, 878, 883, 897, 920, 925, 969, 1001, 1029, 1121, 1152, 1198, 1263, 1313, 1325, 1332, 1364, 1411, 1432, 1468, 1469, 1477, 1484, 1506, 1577, 1628, 1714, 3029, 3034, 3120, 3124, 3129, 3134, 3175, 3180, 3463, 3543, 3612
Zero-point energy: 463.4 kJ/mol
Entropy at 298.15 K (vibrations below 60 cm^-1 counted as 60): 449.0 J/(mol K)
Rotational constants (GHz): 2.066, 0.539, 0.451

22
C6H11N4P
C 2.51 -0.45 -1.85
P 0.80 0.16 -2.18
C -0.05 -1.44 -2.43
C 0.31 0.55 -0.46
C 1.00 1.57 0.23
N 0.70 1.97 1.45
N -0.33 1.40 2.10
C -1.02 0.45 1.51
N -2.05 -0.13 2.22
N -2.51 0.49 3.40
C -0.74 -0.02 0.20
H 2.52 -1.23 -1.10
H 3.14 0.38 -1.53
H 2.91 -0.84 -2.79
H 0.13 -2.14 -1.61
H 0.33 -1.88 -3.35
H -1.12 -1.29 -2.55
H 1.84 2.09 -0.22
H -2.81 -0.47 1.66
H -2.30 1.48 3.34
H -1.93 0.15 4.16
H -1.34 -0.81 -0.22

### C#CCOC(=S)CCOC, C7H10O2S

Harmonic vibrations (cm^-1): 26, 57, 70, 97, 109, 170, 213, 242, 248, 306, 321, 346, 481, 504, 525, 616, 646, 686, 776, 852, 968, 993, 1015, 1018, 1050, 1107, 1172, 1185, 1204, 1236, 1246, 1259, 1282, 1310, 1393, 1396, 1425, 1467, 1481, 1492, 1501, 1511, 1529, 2189, 2991, 2998, 3038, 3052, 3054, 3063, 3108, 3144, 3144, 3463
Zero-point energy: 417.3 kJ/mol
Entropy at 298.15 K (vibrations below 60 cm^-1 counted as 60): 452.3 J/(mol K)
Rotational constants (GHz): 1.196, 0.761, 0.532

20
C7H10O2S
C -2.04 -1.97 -2.92
C -1.00 -1.87 -2.34
C 0.29 -1.77 -1.67
O 0.07 -1.22 -0.37
C 1.15 -1.02 0.40
S 2.68 -1.40 -0.00
C 0.73 -0.41 1.71
C -0.16 0.80 1.53
O 0.57 1.76 0.80
C -0.19 2.92 0.56
H -2.97 -2.05 -3.44
H 0.98 -1.13 -2.22
H 0.76 -2.75 -1.57
H 0.18 -1.17 2.27
H 1.62 -0.15 2.27
H -1.07 0.54 1.00
H -0.44 1.21 2.51
H -0.49 3.40 1.49
H 0.43 3.60 -0.01
H -1.09 2.68 -0.02

### C=C(SC)[C@@H]1C[C@@H](NN)CCN1, C8H17N3S

Harmonic vibrations (cm^-1): 43, 68, 76, 105, 157, 177, 189, 253, 258, 265, 278, 316, 335, 390, 448, 509, 529, 559, 580, 639, 693, 702, 755, 803, 828, 833, 860, 869, 914, 949, 959, 973, 988, 991, 1020, 1061, 1092, 1119, 1133, 1160, 1175, 1205, 1230, 1259, 1280, 1302, 1326, 1350, 1355, 1363, 1374, 1388, 1395, 1423, 1446, 1471, 1475, 1482, 1493, 1496, 1507, 1509, 1648, 1671, 2957, 2974, 2977, 3030, 3041, 3057, 3080, 3090, 3117, 3128, 3144, 3156, 3251, 3448, 3465, 3520, 3583
Zero-point energy: 673.0 kJ/mol
Entropy at 298.15 K (vibrations below 60 cm^-1 counted as 60): 473.0 J/(mol K)
Rotational constants (GHz): 1.472, 0.466, 0.404

29
C8H17N3S
C 2.24 -1.64 -0.55
C 0.91 -1.52 -0.51
S -0.22 -2.87 -0.44
C 0.90 -4.26 -0.27
C 0.24 -0.17 -0.48
C -0.21 0.18 0.94
C -0.94 1.52 0.98
N -0.01 2.61 0.70
N 0.89 2.79 1.79
C -2.06 1.55 -0.06
C -1.54 1.15 -1.44
N -0.93 -0.17 -1.35
H 2.76 -2.58 -0.52
H 2.84 -0.74 -0.60
H 0.27 -5.14 -0.17
H 1.52 -4.16 0.62
H 1.53 -4.37 -1.15
H 0.98 0.57 -0.80
H -0.87 -0.60 1.31
H 0.66 0.23 1.59
H -1.38 1.64 1.98
H -0.55 3.46 0.55
H 1.72 3.25 1.44
H 0.49 3.38 2.51
H -2.51 2.54 -0.10
H -2.83 0.84 0.24
H -2.37 1.10 -2.14
H -0.84 1.91 -1.80
H -0.67 -0.49 -2.28